Computed forces (nN, ±0.014) and positions (pm), distorted molecules. Atoms in the order of the SMILES, hydrogens last

**COC/C(=N\Cc1ccc(N)cc1)OC**

Energy above the relaxed shape: 47 zJ

atom Fx Fy Fz x y z
C1 -0.059 -0.023 -0.006 -260.2 -250.0 -24.5
O2 -0.012 0.012 0.016 -220.2 -119.4 11.7
C3 0.034 -0.003 0.001 -159.7 -51.5 -95.7
C4 -0.056 0.030 -0.008 -29.2 -114.3 -141.3
N5 0.026 -0.023 0.023 71.0 -151.0 -73.5
C6 0.053 0.025 -0.010 72.6 -129.8 71.6
C7 0.072 -0.080 -0.033 79.6 16.1 109.1
C8 -0.149 0.129 0.054 -19.9 76.3 185.5
C9 -0.089 -0.872 -0.280 -13.4 211.4 218.6
C10 -1.294 -2.275 0.214 93.3 289.7 175.1
N11 6.447 4.819 -4.022 98.3 418.5 219.3
C12 0.034 0.360 0.047 193.7 229.6 98.6
C13 -0.124 -0.013 0.038 186.5 95.0 66.4
O14 0.015 -0.015 -0.005 -29.9 -127.4 -275.9
C15 -0.025 -0.019 -0.036 90.2 -178.8 -332.8
H16 0.014 0.012 -0.011 -310.1 -293.1 61.8
H17 0.015 0.003 0.010 -329.6 -247.6 -109.0
H18 0.024 -0.005 0.002 -174.2 -312.1 -51.2
H19 -0.014 -0.003 -0.018 -227.0 -47.4 -181.7
H20 0.008 -0.002 0.006 -139.7 49.8 -61.1
H21 -0.015 0.001 0.013 -14.3 -175.0 119.1
H22 -0.019 0.003 -0.004 161.4 -180.9 108.7
H23 0.012 -0.016 -0.011 -104.6 17.4 218.1
H24 0.026 0.016 0.024 -91.8 256.1 278.4
H25 -2.323 -2.634 3.471 156.3 480.6 148.3
H26 -2.674 0.509 0.524 15.3 467.2 234.4
H27 0.034 0.038 -0.009 277.9 288.9 65.2
H28 0.018 0.003 -0.009 264.8 50.3 6.5
H29 0.006 0.008 0.021 73.5 -179.6 -440.0
H30 0.010 0.018 0.002 109.8 -279.3 -296.0
H31 0.008 -0.002 -0.005 174.7 -115.4 -307.0

**CN(C)[C@H](O)/C=C\C(=O)[C@H]1CO1**

Energy above the relaxed shape: 610 zJ

atom Fx Fy Fz x y z
C1 -1.322 -1.780 2.963 62.2 -313.4 2.3
N2 -0.744 -1.129 -0.501 -36.6 -221.7 68.5
C3 0.853 9.896 -7.715 -172.4 -295.8 68.6
C4 8.879 -3.138 -0.162 -51.0 -97.6 -6.9
O5 -2.283 6.946 -3.532 -62.7 -127.5 -142.2
C6 -4.811 3.718 0.092 90.3 -19.5 16.9
C7 1.642 -11.321 1.268 99.4 119.9 6.8
C8 -2.717 10.714 -0.425 12.6 190.5 -67.2
O9 -5.271 -5.010 -3.951 -82.6 163.7 -132.0
C10 7.203 -5.516 11.661 25.9 343.2 -63.5
C11 5.765 -14.302 -1.328 38.6 414.2 68.6
O12 -1.333 1.774 -0.974 156.4 385.4 -17.5
H13 1.534 -0.753 -0.565 9.3 -345.1 -87.3
H14 -0.837 1.576 -0.841 167.2 -284.8 -8.3
H15 -1.168 0.575 -1.399 78.4 -397.0 76.1
H16 0.259 -6.225 3.855 -166.4 -377.2 123.4
H17 -0.447 -1.244 0.222 -236.3 -216.6 110.3
H18 1.274 -0.368 3.971 -208.7 -309.3 -44.8
H19 -3.744 2.584 1.499 -125.5 -41.1 33.0
H20 1.238 -5.838 2.373 -84.7 -27.9 -185.3
H21 1.119 -1.128 0.516 170.9 -71.8 60.1
H22 4.088 2.227 1.458 190.0 162.6 20.9
H23 -4.506 5.923 -9.411 -7.1 396.6 -133.6
H24 -2.443 1.610 -0.464 67.0 345.4 152.7
H25 -2.226 10.205 1.388 25.9 507.1 84.9

**C=CC[C@H]1CC[C@@H](CN)C1**

Energy above the relaxed shape: 88 zJ

atom Fx Fy Fz x y z
C1 -2.123 4.909 7.600 -9.3 413.1 -40.9
C2 0.188 -6.826 -5.143 -18.7 308.9 -111.8
C3 -0.075 0.262 1.913 -89.6 180.1 -77.9
C4 1.511 1.783 -3.301 3.3 58.6 -61.6
C5 0.657 -0.748 -0.176 108.4 72.7 48.5
C6 1.181 0.284 -0.947 140.5 -74.7 91.1
C7 0.980 -0.434 -2.088 43.7 -165.7 13.6
C8 0.371 -0.147 -3.506 -2.0 -289.0 92.2
N9 2.106 3.141 0.437 -86.1 -375.9 2.2
C10 -3.110 -3.292 0.756 -66.1 -68.5 -32.7
H11 0.872 0.921 -0.682 41.3 502.2 -66.9
H12 1.238 -0.131 -2.394 -62.1 418.0 60.8
H13 -0.181 0.199 0.121 34.3 304.4 -207.3
H14 0.179 -0.066 -0.543 -141.6 194.3 19.0
H15 -0.005 0.134 -0.384 -166.8 156.1 -150.6
H16 -0.456 0.426 1.586 55.1 42.9 -161.6
H17 -0.169 0.304 0.419 63.6 125.0 132.0
H18 -0.684 -0.606 0.127 196.9 131.3 18.0
H19 0.163 -0.031 0.856 122.0 -86.7 196.5
H20 -1.202 0.413 0.408 246.3 -103.2 70.4
H21 -0.716 0.428 1.443 95.3 -202.6 -80.0
H22 -1.176 0.155 1.408 -48.2 -254.3 181.7
H23 0.032 -0.240 0.145 86.7 -345.7 119.0
H24 -0.375 -0.092 0.040 -170.0 -325.6 -21.8
H25 -0.948 -2.091 1.114 -110.2 -457.3 50.8
H26 1.361 1.147 1.425 -128.9 -111.8 -117.4
H27 0.383 0.197 -0.639 -136.1 -56.2 53.5

**N#C/C=C/C=C/Cc1ccccc1**

Energy above the relaxed shape: 62 zJ

atom Fx Fy Fz x y z
N1 1.443 4.400 3.021 -175.7 -498.6 -318.1
C2 -1.825 -5.214 -3.287 -146.1 -404.9 -250.3
C3 0.022 0.150 -0.121 -115.4 -298.2 -163.3
C4 1.911 0.453 -3.550 -41.3 -195.5 -204.3
C5 -1.315 -0.115 2.077 -2.2 -82.9 -124.8
C6 1.018 -0.688 -2.927 67.5 21.2 -168.7
C7 2.057 -0.175 2.533 110.8 140.5 -93.7
C8 0.168 0.323 -1.273 64.9 139.5 51.5
C9 1.790 -0.645 -2.814 140.3 82.8 153.0
C10 0.163 -1.154 4.424 93.5 81.5 279.9
C11 -2.962 1.925 -2.559 -28.1 134.8 316.4
C12 3.487 -1.682 1.441 -108.8 193.2 213.0
C13 -2.523 1.301 -0.449 -57.9 193.8 83.4
H14 -0.509 -0.259 1.107 -153.8 -300.8 -64.4
H15 -0.721 0.196 2.018 -3.3 -198.8 -310.8
H16 0.194 -0.014 -0.181 -38.9 -82.5 -22.0
H17 -0.260 0.342 0.919 100.9 14.8 -274.2
H18 -1.694 0.004 -0.512 223.8 144.7 -91.2
H19 -0.099 0.590 -0.400 75.6 230.0 -142.2
H20 -0.722 0.457 0.387 236.5 36.0 127.3
H21 0.178 0.220 -0.710 150.0 34.5 360.9
H22 0.545 -0.329 0.048 -67.6 136.5 417.1
H23 -1.304 0.531 0.165 -201.7 237.6 236.8
H24 0.958 -0.613 0.639 -121.2 240.4 5.2

**C=C(C)CO/C=C/S**

Energy above the relaxed shape: 23 zJ

atom Fx Fy Fz x y z
C1 -1.023 -2.750 -2.943 -227.0 31.4 148.3
C2 -0.051 1.588 1.353 -108.2 67.4 102.2
C3 1.374 -2.119 1.318 -28.3 175.2 169.3
C4 1.069 -0.861 -0.320 -50.3 7.5 -18.5
O5 -0.572 0.114 -0.063 79.3 -43.1 18.9
C6 -0.107 -0.264 -2.219 150.4 -101.5 -79.5
C7 -1.001 0.751 1.842 113.6 -118.7 -208.9
S8 0.680 -0.367 -0.294 208.2 -196.0 -332.4
H9 0.761 0.883 0.794 -284.7 -46.9 94.4
H10 -0.685 1.147 1.907 -275.6 75.2 229.5
H11 -0.994 0.721 -0.684 66.7 130.4 208.0
H12 0.368 1.044 -0.782 -3.2 253.0 101.0
H13 -0.395 0.299 0.104 -79.9 215.1 255.4
H14 0.228 0.216 -0.256 -113.3 -74.7 -54.0
H15 -0.189 -0.194 -0.113 -35.2 83.1 -96.4
H16 0.112 -0.063 0.388 248.0 -133.5 -46.9
H17 0.655 -0.223 0.151 15.6 -85.8 -244.4
H18 -0.231 0.081 -0.180 312.6 -230.0 -254.6

**Nc1ccc([C@H](O)/C=C\C(=O)CF)cc1**

Energy above the relaxed shape: 26 zJ

atom Fx Fy Fz x y z
N1 0.073 0.000 0.016 -280.8 -148.3 323.5
C2 -0.006 0.016 0.006 -173.8 -114.5 240.4
C3 -0.020 -0.032 -0.010 -165.8 -165.6 110.8
C4 0.000 0.029 0.050 -56.4 -136.8 30.2
C5 0.020 -0.140 -0.194 47.5 -56.8 77.1
C6 0.183 -2.336 -2.873 165.9 -23.4 -11.0
O7 -0.156 0.017 -0.112 289.4 -34.3 59.6
C8 0.009 -0.131 -0.133 158.6 120.0 -53.5
C9 -0.053 0.011 -0.033 105.2 170.9 -165.6
C10 0.024 0.057 0.006 44.1 90.6 -272.5
O11 -0.074 -0.026 -0.063 17.4 -27.8 -264.3
C12 0.009 -0.011 -0.031 11.4 159.1 -404.1
F13 -0.004 -0.004 0.003 42.7 293.6 -404.4
C14 0.053 0.022 0.001 39.4 -6.0 206.9
C15 -0.042 -0.022 -0.013 -69.4 -34.6 287.8
H16 -0.004 0.013 0.017 -299.4 -81.5 396.4
H17 -0.039 -0.005 -0.027 -365.0 -173.4 274.6
H18 0.012 0.019 0.008 -245.2 -228.9 73.3
H19 -0.003 -0.001 -0.017 -51.8 -175.9 -70.4
H20 0.010 2.552 3.344 164.7 -95.4 -106.8
H21 -0.018 -0.007 -0.004 291.6 -121.2 100.2
H22 0.025 -0.009 0.016 202.4 188.5 18.2
H23 0.004 -0.018 0.011 108.5 277.7 -181.7
H24 0.020 0.008 0.012 -95.2 148.0 -423.6
H25 -0.012 0.004 0.019 67.7 110.0 -483.4
H26 -0.019 -0.009 -0.001 120.0 55.2 245.2
H27 0.005 0.002 0.004 -73.8 4.5 388.6

**CC(=O)NC(=N)CCC#N**

Energy above the relaxed shape: 93 zJ

atom Fx Fy Fz x y z
C1 12.383 -5.732 8.018 -290.6 42.6 57.6
C2 -2.034 1.066 -0.374 -189.3 -25.0 -38.7
O3 0.381 -0.381 -0.340 -228.3 -63.7 -147.0
N4 -0.598 0.225 0.566 -58.2 -36.7 2.5
C5 -0.009 -0.050 -0.056 49.0 -85.4 -74.2
N6 -0.015 0.008 -0.020 42.5 -133.2 -191.5
C7 -0.041 0.011 0.035 182.7 -75.1 -5.4
C8 0.033 0.015 -0.015 234.8 69.2 4.9
C9 0.023 -0.024 -0.022 157.4 148.4 100.5
N10 -0.028 0.025 0.031 91.1 203.7 177.5
H11 -7.945 3.880 -4.861 -366.2 79.6 12.5
H12 -0.345 1.631 -1.551 -315.2 -40.1 132.0
H13 -1.811 -0.665 -1.392 -229.8 114.5 121.7
H14 0.012 0.016 -0.010 -36.2 4.1 91.8
H15 0.003 -0.004 0.003 -53.8 -132.2 -224.5
H16 -0.002 -0.002 0.012 178.0 -119.2 94.3
H17 0.004 -0.006 -0.020 252.4 -132.8 -65.4
H18 -0.020 -0.004 -0.007 338.6 68.8 37.8
H19 0.006 -0.006 0.007 230.8 117.6 -92.6

**O/N=C/c1ccc(F)cc1**

Energy above the relaxed shape: 31 zJ

atom Fx Fy Fz x y z
O1 0.697 -0.797 -0.292 -88.7 -202.0 -318.7
N2 1.208 0.177 2.259 -95.9 -104.3 -222.3
C3 -1.674 1.415 -1.481 -2.8 -120.5 -133.0
C4 0.656 -1.415 -0.384 8.3 -26.5 -20.4
C5 -1.750 1.646 0.574 112.6 -47.4 69.5
C6 0.756 -0.347 -0.116 125.7 35.0 180.0
C7 -0.429 3.126 1.972 37.4 137.2 196.5
F8 0.404 -1.510 -0.908 49.5 225.1 302.0
C9 -1.625 -1.412 -1.894 -63.1 165.8 108.7
C10 -1.436 1.639 -1.154 -79.5 78.1 1.0
H11 -0.552 0.161 -0.483 -163.0 -182.5 -374.7
H12 0.078 -0.403 0.116 71.5 -197.9 -145.6
H13 1.637 -1.780 -0.380 177.9 -127.6 56.3
H14 0.715 -0.367 0.702 205.7 25.4 249.3
H15 0.398 0.185 0.336 -134.3 245.7 122.1
H16 0.920 -0.317 1.130 -159.1 96.7 -74.0